**Calculated bonds broken and formed (isolated molecules, 298.15 K, bond dissociation enthalpies in kJ/mol, from a machine-learned potential, ±3 kJ/mol)**

C#Cc1cccc(C(=O)CCC)c1 + Br (hydrogen bromide) -> CCCBr + C#Cc1cccc(C=O)c1
Broken: C-C in C#Cc1cccc(C(=O)CCC)c1 354.7, Br-H in Br (hydrogen bromide) 364.7
Formed: C-Br in CCCBr 298.8, C-H in C#Cc1cccc(C=O)c1 381.5
ΔH = 719.4 - 680.3 = 39.1 kJ/mol

C#Cc1cccc(C(=O)CNC(C)=O)c1 + S (hydrogen sulfide) -> C#Cc1cccc(C(=O)CS)c1 + CC(N)=O (acetamide)
Broken: C-N in C#Cc1cccc(C(=O)CNC(C)=O)c1 382.9, S-H in S (hydrogen sulfide) 380.5
Formed: C-S in C#Cc1cccc(C(=O)CS)c1 284.3, N-H in CC(N)=O (acetamide) 466.9
ΔH = 763.4 - 751.2 = 12.2 kJ/mol